**Computed deprotonation enthalpies (isolated molecules, 298.15 K, machine-learned potential, ±0.5 kcal/mol)**

**NCC(C=O)Cc1cccs1**

| ion formed | atom | deprotonation enthalpy (kcal/mol) |
| --- | --- | --- |
| NC[C-](C=O)Cc1cccs1 | C | 354.8 |
| [NH-]CC(C=O)Cc1cccs1 | N | 381.4 |

**O=C(O)C1CCN(CO)C(=O)C1**

| ion formed | atom | deprotonation enthalpy (kcal/mol) |
| --- | --- | --- |
| O=C([O-])C1CCN(CO)C(=O)C1 | O | 334.1 |
| O=C(O)[C-]1CCN(CO)C(=O)C1 | C | 357.0 |
| O=C(O)C1[CH-]C(=O)N(CO)CC1 | C | 360.5 |
| O=C(O)C1CCN(C[O-])C(=O)C1 | O | 362.7 |

**COCC(N)C(=O)NCC(=O)O**

| ion formed | atom | deprotonation enthalpy (kcal/mol) |
| --- | --- | --- |
| COCC(N)C(=O)NCC(=O)[O-] | O | 334.7 |
| COCC(N)C(=O)[N-]CC(=O)O | N | 338.1 |
| COC[C-](N)C(=O)NCC(=O)O | C | 350.7 |
| COCC(N)C(=O)N[CH-]C(=O)O | C | 358.7 |

**NC(=O)COC(=O)C(O)Cc1ccccc1**

| ion formed | atom | deprotonation enthalpy (kcal/mol) |
| --- | --- | --- |
| NC(=O)COC(=O)C([O-])Cc1ccccc1 | O | 345.9 |
| [NH-]C(=O)COC(=O)C(O)Cc1ccccc1 | N | 349.3 |
| NC(=O)COC(=O)[C-](O)Cc1ccccc1 | C | 353.9 |
| NC(=O)[CH-]OC(=O)C(O)Cc1ccccc1 | C | 361.6 |

**CS(=O)(=O)c1c[nH]c(Br)n1**

| ion formed | atom | deprotonation enthalpy (kcal/mol) |
| --- | --- | --- |
| CS(=O)(=O)c1c[n-]c(Br)n1 | N | 320.7 |
| [CH2-]S(=O)(=O)c1c[nH]c(Br)n1 | C | 364.3 |

**C[Si](C)(CC#N)c1[nH]nnc1Nc1ccccc1C(N)=O**

| ion formed | atom | deprotonation enthalpy (kcal/mol) |
| --- | --- | --- |
| C[Si](C)(CC#N)c1[n-]nnc1Nc1ccccc1C(N)=O | N | 328.4 |
| C[Si](C)(CC#N)c1[nH]nnc1[N-]c1ccccc1C(N)=O | N | 333.4 |
| C[Si](C)(CC#N)c1[nH]nnc1Nc1ccccc1C([NH-])=O | N | 337.3 |
| C[Si](C)([CH-]C#N)c1[nH]nnc1Nc1ccccc1C(N)=O | C | 343.4 |

**NCC(=O)OCC(N)=O**

| ion formed | atom | deprotonation enthalpy (kcal/mol) |
| --- | --- | --- |
| [NH-]C(=O)COC(=O)CN | N | 351.7 |
| N[CH-]C(=O)OCC(N)=O | C | 356.7 |
| NCC(=O)O[CH-]C(N)=O | C | 367.6 |